Geometry of C=C[C@@H](O/C=C\C(=O)O)OC(F)(F)F, C7H7F3O4, calculated (gas phase, Å, at the energy minimum):

Rotational constants (GHz): 1.059, 0.377, 0.316

21
C7H7F3O4
C -2.1819 -0.4248 2.1664
O -0.1172 -0.0978 -0.6949
O 0.7544 1.0720 -3.1020
H -1.4934 -0.8679 2.8699
C 0.8366 2.0531 -0.9176
C -1.9273 -0.4113 0.8618
F 1.8402 -2.0939 -0.0771
F 1.8355 -2.5263 2.0316
H -2.6185 0.0309 0.1562
C -0.7027 -0.9909 0.2257
F 0.4227 -3.4887 0.7210
O 0.2156 -1.3393 1.2528
H 1.7802 2.9756 -3.7630
C 1.0688 -2.3476 0.9728
H 0.1592 1.2054 0.8876
H -0.9401 -1.8683 -0.3722
C 1.0573 1.9754 -2.3652
O 1.6715 3.0987 -2.8120
C 0.2878 1.0811 -0.1800
H -3.0920 0.0104 2.5508
H 1.1434 2.9544 -0.4125